Conformers, computed (isolated molecules, atoms numbered as in the SMILES, hydrogens last, from a machine-learned potential, ±0.1 kcal/mol):

N#Cc1ccc(/C=C/C=C/[C@H]2CO2)cc1:

| conformer | shape | ΔE (kcal/mol) |
| --- | --- | --- |
| 1 | C5-C6-C7-C8 -177°; C7-C8-C9-C10 180°; C9-C10-C11-C12 -68° | 0.00 |
| 2 | C5-C6-C7-C8 -165°; C7-C8-C9-C10 32°; C9-C10-C11-C12 -67° | 3.35 |

N#Cc1ccc(/C=C\C=C/[C@H]2CO2)cc1:

| conformer | shape | ΔE (kcal/mol) |
| --- | --- | --- |
| 1 | C5-C6-C7-C8 -143°; C7-C8-C9-C10 -170°; C9-C10-C11-C12 149° | 0.00 |
| 2 | C5-C6-C7-C8 -40°; C7-C8-C9-C10 173°; C9-C10-C11-C12 -77° | 1.10 |
| 3 | C5-C6-C7-C8 142°; C7-C8-C9-C10 -48°; C9-C10-C11-C12 137° | 1.22 |
| 4 | C5-C6-C7-C8 -40°; C7-C8-C9-C10 172°; C9-C10-C11-C12 79° | 1.74 |
| 5 | C5-C6-C7-C8 -145°; C7-C8-C9-C10 51°; C9-C10-C11-C12 164° | 2.49 |